## Conformers, computed (gas phase, atoms numbered as in the SMILES, hydrogens last, machine-learned potential, ±0.1 kcal/mol)

### CN1C[C@@](C)(C#N)O[C@]1(C)F

conformer: shape; relative energy (kcal/mol)
- 1: differs in other angles; 0.00
- 2: differs in other angles; 2.79
- 3: differs in other angles; 3.85

### CN1C[C@@](C)(N[C@@H](O)S(C)(=O)=O)CO1

conformer: shape | relative energy (kcal/mol)
- 1: C3-C4-N6-C7 59°; C4-N6-C7-O8 113°; N6-C7-O8-H25 166°; N6-C7-S9-C10 -48°; hydrogen bond O8-H···O12 2.27 Å | 0.00
- 2: C3-C4-N6-C7 41°; C4-N6-C7-O8 59°; N6-C7-O8-H25 -76°; N6-C7-S9-C10 -159°; hydrogen bond N6-H···O11 2.28 Å | 0.49
- 3: C3-C4-N6-C7 -76°; C4-N6-C7-O8 80°; N6-C7-O8-H25 163°; N6-C7-S9-C10 -47°; hydrogen bond O8-H···O12 2.18 Å | 1.13
- 4: C3-C4-N6-C7 89°; C4-N6-C7-O8 85°; N6-C7-O8-H25 168°; N6-C7-S9-C10 71° | 2.41
- 5: C3-C4-N6-C7 43°; C4-N6-C7-O8 60°; N6-C7-O8-H25 -81°; N6-C7-S9-C10 65° | 2.58

### CN1C[C@@](C)(N[C@H](O)S(C)(=O)=O)CO1

- 1: C3-C4-N6-C7 39°; C4-N6-C7-O8 -81°; N6-C7-O8-H25 -166°; N6-C7-S9-C10 -72° | 0.00
- 2: C3-C4-N6-C7 40°; C4-N6-C7-O8 -100°; N6-C7-O8-H25 -165°; N6-C7-S9-C10 46°; hydrogen bond O8-H···O11 2.23 Å | 0.22
- 3: C3-C4-N6-C7 167°; C4-N6-C7-O8 -116°; N6-C7-O8-H25 -164°; N6-C7-S9-C10 47°; hydrogen bond O8-H···O11 2.23 Å | 1.36
- 4: C3-C4-N6-C7 59°; C4-N6-C7-O8 -73°; N6-C7-O8-H25 75°; N6-C7-S9-C10 -64° | 1.63

### CN1C[C@@](C)(O)CO[C@H]1Cl

- 1: C3-C4-O6-H19 57°; C1 on N2 equatorial; C5 on C4 axial; O6 on C4 equatorial; Cl10 on C9 axial | 0.00
- 2: C3-C4-O6-H19 -164°; C1 on N2 equatorial; C5 on C4 axial; O6 on C4 equatorial; Cl10 on C9 axial | 0.39
- 3: C3-C4-O6-H19 54° | 1.86
- 4: C3-C4-O6-H19 52°; C1 on N2 equatorial; C5 on C4 equatorial; O6 on C4 axial; Cl10 on C9 equatorial | 5.07

### CN1C[C@@H](/C=C/c2cccc3cnoc23)CC[C@@H]1Cn1cccn1

- 1: C3-C4-C5-C6 0°; C5-C6-C7-C8 178°; C17-C18-C19-N20 50°; C18-C19-N20-C21 -107°; C1 on N2 equatorial; C5 on C4 equatorial; C19 on C18 equatorial | 0.00
- 2: C3-C4-C5-C6 122°; C5-C6-C7-C8 180°; C17-C18-C19-N20 52°; C18-C19-N20-C21 74°; C1 on N2 equatorial; C5 on C4 equatorial; C19 on C18 equatorial | 0.17
- 3: C3-C4-C5-C6 -2°; C5-C6-C7-C8 176°; C17-C18-C19-N20 -67°; C18-C19-N20-C21 83°; C1 on N2 equatorial; C5 on C4 equatorial; C19 on C18 equatorial | 0.98
- 4: C3-C4-C5-C6 -121°; C5-C6-C7-C8 9°; C17-C18-C19-N20 54°; C18-C19-N20-C21 73°; C1 on N2 equatorial; C5 on C4 equatorial; C19 on C18 equatorial | 1.11
- 5: C3-C4-C5-C6 118°; C5-C6-C7-C8 -26°; C17-C18-C19-N20 50°; C18-C19-N20-C21 74°; C1 on N2 equatorial; C5 on C4 equatorial; C19 on C18 equatorial | 1.40

### CN1C[C@@H](/C=C\c2cccc3cnoc23)CC[C@@H]1Cn1cccn1

- 1: C3-C4-C5-C6 -120°; C5-C6-C7-C8 133°; C17-C18-C19-N20 50°; C18-C19-N20-C21 72°; C1 on N2 equatorial; C5 on C4 equatorial; C19 on C18 equatorial | 0.00
- 2: C3-C4-C5-C6 -169°; C5-C6-C7-C8 44°; C17-C18-C19-N20 52°; C18-C19-N20-C21 -106°; C1 on N2 equatorial; C5 on C4 equatorial; C19 on C18 equatorial | 1.21
- 3: C3-C4-C5-C6 176°; C5-C6-C7-C8 -142°; C17-C18-C19-N20 155°; C18-C19-N20-C21 -56°; C1 on N2 equatorial; C5 on C4 equatorial; C19 on C18 equatorial | 2.37
- 4: C3-C4-C5-C6 107°; C5-C6-C7-C8 121°; C17-C18-C19-N20 54°; C18-C19-N20-C21 71°; C1 on N2 equatorial; C5 on C4 equatorial; C19 on C18 equatorial | 3.08
- 5: C3-C4-C5-C6 8°; C5-C6-C7-C8 105°; C17-C18-C19-N20 -55°; C18-C19-N20-C21 -65°; C1 on N2 equatorial; C5 on C4 equatorial; C19 on C18 equatorial | 3.37